**Enthalpies of isomers of C9H9NO (calculated, gas phase, 298.15 K, from a machine-learned potential, ±0.2 kcal/mol)**

isomer	relative enthalpy (kcal/mol)
C#CCCC(=O)/N=C\C#CC	0.0
C#CCCC(=O)/N=C/C#CC	0.1